Computed acidities (isolated molecules, 298.15 K, machine-learned potential, ±2 kJ/mol)

**Cc1cccc(NCF)c1**

ion formed: atom; deprotonation enthalpy (kJ/mol)
- Cc1cccc([N-]CF)c1: N; 1498.1

**Cc1cccc(NCN(C)C)c1**

- Cc1cccc([N-]CN(C)C)c1: N; 1513.4